Calculated reaction energies (gas phase, 298.15 K, from a machine-learned potential, ±0.6 kcal/mol):

reaction	type	ΔH (kcal/mol)
CS(=O)COC=CC=O + methylamine, CN -> CN=CC=COCS(C)=O + water, O	imine formation with methylamine	-3.3
CS(=O)COC=CC=O + hydroxylamine, NO -> CS(=O)COC=CC=NO + water, O	oxime formation	-12.1
CS(=O)COC=CC=O + hydrogen, [H][H] -> CS(=O)COC=CCO	hydrogenation of the C=O bond	-12.7
CS(=O)COC=CC=O + water, O -> CS(=O)COCC(O)C=O	addition of water to the C=C bond	-6.5
CS(=O)COC=CC=O + hydrogen cyanide, C#N -> CS(=O)COC=CC(O)C#N	addition of hydrogen cyanide to the carbonyl group	-8.1
CS(=O)COC=CC=O + water, O -> CS(=O)COC(O)CC=O	addition of water to the C=C bond	-16.6
CS(=O)COC=CC=O + hydrogen bromide, Br -> CS(=O)COCC(Br)C=O	addition of hydrogen bromide to the C=C bond	-10.0
CS(=O)COC=CC=O + water, O -> CS(=O)COC=CC(O)O	hydration of the carbonyl group	-1.4